A relaxed molecule: calculated positions (Å); atoms in no particular order

atom x y z
C1 -0.533 0.382 -0.051
H2 0.575 -0.559 -2.262
H3 1.174 1.529 -0.994
C4 -0.975 0.784 1.277
H5 0.012 -1.642 0.554
H6 -1.144 -1.666 -0.797
H7 -1.196 0.817 -0.799
H8 1.760 -1.355 -1.210
H9 1.591 0.536 0.420
C10 0.945 0.615 -0.452
C11 0.881 -0.718 -1.230
N12 -1.237 1.052 2.375
O13 -1.535 1.346 3.514
C14 -0.317 -1.124 -0.345

Bonds of each atom but hydrogen, with their lengths:
C1: C4 1.456, H7 1.090, C10 1.549, C14 1.550
C4: C1 1.456, N12 1.160
C10: C1 1.549, H3 1.087, H9 1.088, C11 1.545
C11: H2 1.088, H8 1.086, C10 1.545, C14 1.544
N12: C4 1.160, O13 1.213
O13: N12 1.213
C14: C1 1.550, H5 1.088, H6 1.087, C11 1.544

Triple bond: C4#N12

SMILES: [O-][N+]#CC1CCC1

Atoms in the order of the SMILES: O13, N12, C4, C1, C14, C11, C10